**Conformers of O=C(Nc1nncn1CO[C@@H]1CCCCN1)c1ccccc1, computed (isolated molecules, atoms numbered as in the SMILES, hydrogens last, from a machine-learned potential, ±0.1 kcal/mol)**

conformer,shape,relative energy (kcal/mol)
1,O1-C2-N3-C4 -1°; C2-N3-C4-N5 141°; C7-N8-C9-O10 127°; N8-C9-O10-C11 156°; C9-O10-C11-C12 -169°; O10 on C11 equatorial,0.00
2,O1-C2-N3-C4 17°; C2-N3-C4-N5 126°; C7-N8-C9-O10 51°; N8-C9-O10-C11 70°; C9-O10-C11-C12 -171°; O10 on C11 equatorial,0.10
3,O1-C2-N3-C4 12°; C2-N3-C4-N5 123°; C7-N8-C9-O10 96°; N8-C9-O10-C11 -102°; C9-O10-C11-C12 -176°; O10 on C11 equatorial,0.68
4,O1-C2-N3-C4 -7°; C2-N3-C4-N5 142°; C7-N8-C9-O10 127°; N8-C9-O10-C11 -65°; C9-O10-C11-C12 -87°; O10 on C11 equatorial,2.52
5,O1-C2-N3-C4 -12°; C2-N3-C4-N5 -119°; C7-N8-C9-O10 37°; N8-C9-O10-C11 86°; C9-O10-C11-C12 67°; O10 on C11 equatorial; hydrogen bond N16-H···O1 2.19 Å,2.85